Calculated proton affinities (gas phase, 298.15 K, ±1.9 kJ/mol):

CS(=O)CC=NO

ion formed: atom | proton affinity (kJ/mol)
CS(=[OH+])CC=NO: O | 892
CS(=O)CC=[NH+]O: N | 883

CCC=CC(=O)CC(C)=O

CCC=CC(=[OH+])CC(C)=O: O | 903

O=C1C=C(Cl)C(=O)O1

O=C1OC(=[OH+])C=C1Cl: O | 755
O=C1C=C(Cl)C(=[OH+])O1: O | 750